Proton affinities (computed, gas phase, 298.15 K, from a machine-learned potential, ±0.6 kcal/mol)

O=C(O)c1cnc2c(n1)CCCCC2:

{"ion_formed": "O=C(O)c1cnc2c([nH+]1)CCCCC2", "atom": "N", "proton_affinity_kcal_per_mol": 221.5}
{"ion_formed": "O=C(O)c1c[nH+]c2c(n1)CCCCC2", "atom": "N", "proton_affinity_kcal_per_mol": 217.6}
{"ion_formed": "OC(=[OH+])c1cnc2c(n1)CCCCC2", "atom": "O", "proton_affinity_kcal_per_mol": 206.4}

CS(=O)(=O)C#[N+][O-]:

{"ion_formed": "CS(=O)(=[OH+])C#[N+][O-]", "atom": "O", "proton_affinity_kcal_per_mol": 177.6}

COCOC(=O)C(O)C(=O)OC:

{"ion_formed": "COCOC(=[OH+])C(O)C(=O)OC", "atom": "O", "proton_affinity_kcal_per_mol": 204.3}
{"ion_formed": "COCOC(=O)C(O)C(=[OH+])OC", "atom": "O", "proton_affinity_kcal_per_mol": 201.8}
{"ion_formed": "COC(=O)C(O)C(=O)OC[OH+]C", "atom": "O", "proton_affinity_kcal_per_mol": 200.1}
{"ion_formed": "COCOC(=O)C([OH2+])C(=O)OC", "atom": "O", "proton_affinity_kcal_per_mol": 197.6}
{"ion_formed": "COC[OH+]C(=O)C(O)C(=O)OC", "atom": "O", "proton_affinity_kcal_per_mol": 184.6}
{"ion_formed": "COCOC(=O)C(O)C(=O)[OH+]C", "atom": "O", "proton_affinity_kcal_per_mol": 182.2}

C=CC(OCC=Cc1ccco1)C(=O)O:

{"ion_formed": "C=CC([OH+]CC=Cc1ccco1)C(=O)O", "atom": "O", "proton_affinity_kcal_per_mol": 209.9}
{"ion_formed": "C=CC(OCC=Cc1ccco1)C(O)=[OH+]", "atom": "O", "proton_affinity_kcal_per_mol": 205.5}
{"ion_formed": "C=CC(OCC=Cc1ccco1)C(=O)[OH2+]", "atom": "O", "proton_affinity_kcal_per_mol": 187.6}

CS(=O)(=O)c1ccnc(C2CC2)c1:

{"ion_formed": "CS(=O)(=O)c1cc[nH+]c(C2CC2)c1", "atom": "N", "proton_affinity_kcal_per_mol": 219.9}
{"ion_formed": "CS(=O)(=[OH+])c1ccnc(C2CC2)c1", "atom": "O", "proton_affinity_kcal_per_mol": 194.2}

CC(C=O)CCCN:

{"ion_formed": "CC(C=O)CCC[NH3+]", "atom": "N", "proton_affinity_kcal_per_mol": 232.2}